**Heats of reaction (computed, gas phase, 298.15 K, from a machine-learned potential, ±0.7 kcal/mol)**

reaction	type	ΔH (kcal/mol)
N#CNC(=O)C1CCCC1O + chlorine, ClCl → N#CNC(=O)C1CCC(Cl)C1O + hydrogen chloride, Cl	chlorination of a saturated carbon	-30.7
N#CNC(=O)C1CCCC1O → N#CNC(=O)C1CCCC1=O + hydrogen, [H][H]	loss of hydrogen from the alcohol	13.2
CS(=O)(=O)c1csc(C=O)n1 + methane, C → formaldehyde, C=O + Cc1nc(S(C)(=O)=O)cs1	exchange of groups with methane	8.0
CS(=O)(=O)c1csc(C=O)n1 + hydrogen, [H][H] → CS(=O)(=O)c1csc(CO)n1	hydrogenation of the C=O bond	-17.5
COc1ccc(C=C(C)O)cc1 + water, O → COc1ccc(C(O)C(C)O)cc1	addition of water to the C=C bond	-4.7
COc1ccc(C=C(C)O)cc1 + hydrogen, [H][H] → COc1ccc(CC(C)O)cc1	hydrogenation of the C=C bond	-22.6